## Deprotonation enthalpies, calculated (gas phase, 298.15 K, ±0.02 eV)

### CS(=O)(=O)COC(=O)CC=O

ion formed                  atom  deprotonation enthalpy (eV)
CS(=O)(=O)COC(=O)[CH-]C=O   C     14.066
[CH2-]S(=O)(=O)COC(=O)CC=O  C     15.425
CS(=O)(=O)[CH-]OC(=O)CC=O   C     15.512

### CS(=O)(=O)COC(=O)CCN

ion formed                 atom  deprotonation enthalpy (eV)
CS(=O)(=O)COC(=O)[CH-]CN   C     15.267
[CH2-]S(=O)(=O)COC(=O)CCN  C     15.570
CS(=O)(=O)[CH-]OC(=O)CCN   C     15.708
CS(=O)(=O)COC(=O)CC[NH-]   N     16.276

### CS(=O)(=O)COC(=O)CCO

ion formed                 atom  deprotonation enthalpy (eV)
CS(=O)(=O)COC(=O)[CH-]CO   C     15.073
[CH2-]S(=O)(=O)COC(=O)CCO  C     15.378
CS(=O)(=O)COC(=O)CC[O-]    O     15.392
CS(=O)(=O)[CH-]OC(=O)CCO   C     15.523

### CS(=O)(=O)COC(=O)CCl

ion formed                 atom  deprotonation enthalpy (eV)
CS(=O)(=O)COC(=O)[CH-]Cl   C     14.843
CS(=O)(=O)[CH-]OC(=O)CCl   C     15.384
[CH2-]S(=O)(=O)COC(=O)CCl  C     15.426